# Conformers, computed (gas phase, atoms numbered as in the SMILES, hydrogens last, ±0.1 kcal/mol)

## CSCSC[C@@H](CF)[C@H]1CSCN1

conformer  shape                                                                                     relative energy (kcal/mol)
1          C1-S2-C3-S4 63°; S2-C3-S4-C5 54°; C3-S4-C5-C6 65°; S4-C5-C6-C7 66°; C5-C6-C7-F8 -154°     0.00
2          C1-S2-C3-S4 72°; S2-C3-S4-C5 -167°; C3-S4-C5-C6 -95°; S4-C5-C6-C7 56°; C5-C6-C7-F8 57°    0.75
3          C1-S2-C3-S4 -65°; S2-C3-S4-C5 -64°; C3-S4-C5-C6 177°; S4-C5-C6-C7 74°; C5-C6-C7-F8 -157°  1.20
4          C1-S2-C3-S4 72°; S2-C3-S4-C5 -165°; C3-S4-C5-C6 80°; S4-C5-C6-C7 64°; C5-C6-C7-F8 60°     1.22
5          C1-S2-C3-S4 -171°; S2-C3-S4-C5 71°; C3-S4-C5-C6 77°; S4-C5-C6-C7 67°; C5-C6-C7-F8 67°     1.25

## CSC[Si](C)(C)[C@@]1(Oc2nnno2)C[C@H](O)OCC[C@@H]1CN

conformer  shape                                                                                         relative energy (kcal/mol)
1          C1-S2-C3-Si4 170°; S2-C3-Si4-C5 37°; C3-Si4-C7-O8 14°; Si4-C7-O8-C9 59°; C7-O8-C9-N10 -175°   0.00
2          C1-S2-C3-Si4 164°; S2-C3-Si4-C5 138°; C3-Si4-C7-O8 19°; Si4-C7-O8-C9 59°; C7-O8-C9-N10 -159°  0.31
3          C1-S2-C3-Si4 168°; S2-C3-Si4-C5 37°; C3-Si4-C7-O8 14°; Si4-C7-O8-C9 62°; C7-O8-C9-N10 -4°     0.56
4          C1-S2-C3-Si4 -173°; S2-C3-Si4-C5 164°; C3-Si4-C7-O8 141°; Si4-C7-O8-C9 61°; C7-O8-C9-N10 -3°  1.42
5          C1-S2-C3-Si4 -166°; S2-C3-Si4-C5 -47°; C3-Si4-C7-O8 91°; Si4-C7-O8-C9 -42°; C7-O8-C9-N10 7°   1.51

## CSC[Si](C)(C)[C@@]12CCN[C@@H]1CC2

conformer  shape                                                      relative energy (kcal/mol)
1          C1-S2-C3-Si4 -178°; S2-C3-Si4-C5 -52°; C3-Si4-C7-C8 177°   0.00
2          C1-S2-C3-Si4 176°; S2-C3-Si4-C5 178°; C3-Si4-C7-C8 171°    0.54
3          C1-S2-C3-Si4 -179°; S2-C3-Si4-C5 -59°; C3-Si4-C7-C8 -175°  0.88
4          C1-S2-C3-Si4 -177°; S2-C3-Si4-C5 175°; C3-Si4-C7-C8 -166°  0.94
5          C1-S2-C3-Si4 -91°; S2-C3-Si4-C5 171°; C3-Si4-C7-C8 70°     1.58

## CSC[Si](C)(C)[C@@]12CCN[C@H]1CC2

conformer  shape                                                      relative energy (kcal/mol)
1          C1-S2-C3-Si4 180°; S2-C3-Si4-C5 59°; C3-Si4-C7-C8 79°      0.00
2          C1-S2-C3-Si4 -176°; S2-C3-Si4-C5 -34°; C3-Si4-C7-C8 -45°   0.04
3          C1-S2-C3-Si4 178°; S2-C3-Si4-C5 61°; C3-Si4-C7-C8 -38°     0.09
4          C1-S2-C3-Si4 -178°; S2-C3-Si4-C5 -57°; C3-Si4-C7-C8 -161°  0.32
5          C1-S2-C3-Si4 -179°; S2-C3-Si4-C5 59°; C3-Si4-C7-C8 79°     0.88

## CSC[Si](C)(C)[C@@H]1[C@@H](C)[C@H](/C=N/O)[C@H]2CSCC[C@@H]21

conformer  shape                                                                                                                                              relative energy (kcal/mol)
1          C1-S2-C3-Si4 -177°; S2-C3-Si4-C5 170°; C3-Si4-C7-C8 69°; C8-C10-C11-N12 122°; C11-N12-O13-H38 -180°; C10 on C14 equatorial; C7 on C19 equatorial   0.00
2          C1-S2-C3-Si4 174°; S2-C3-Si4-C5 -74°; C3-Si4-C7-C8 -174°; C8-C10-C11-N12 122°; C11-N12-O13-H38 -180°; C10 on C14 equatorial; C7 on C19 equatorial  0.11
3          C1-S2-C3-Si4 179°; S2-C3-Si4-C5 174°; C3-Si4-C7-C8 -55°; C8-C10-C11-N12 121°; C11-N12-O13-H38 -180°; C10 on C14 equatorial; C7 on C19 equatorial   0.46
4          C1-S2-C3-Si4 178°; S2-C3-Si4-C5 -61°; C3-Si4-C7-C8 64°; C8-C10-C11-N12 122°; C11-N12-O13-H38 -180°; C10 on C14 equatorial; C7 on C19 equatorial    1.13
5          C1-S2-C3-Si4 -177°; S2-C3-Si4-C5 -36°; C3-Si4-C7-C8 -57°; C8-C10-C11-N12 123°; C11-N12-O13-H38 180°; C10 on C14 equatorial; C7 on C19 equatorial   1.52

## CSC[Si](C)(C)[C@@H]1[C@@H](C)[C@H](/C=N\O)[C@@H]2CSCC[C@H]21

conformer  shape                                                                                                                                              relative energy (kcal/mol)
1          C1-S2-C3-Si4 176°; S2-C3-Si4-C5 56°; C3-Si4-C7-C8 -57°; C8-C10-C11-N12 151°; C11-N12-O13-H38 -178°; C10 on C14 equatorial; C7 on C19 equatorial    0.00
2          C1-S2-C3-Si4 176°; S2-C3-Si4-C5 175°; C3-Si4-C7-C8 -175°; C8-C10-C11-N12 150°; C11-N12-O13-H38 -177°; C10 on C14 equatorial; C7 on C19 equatorial  0.08
3          C1-S2-C3-Si4 -177°; S2-C3-Si4-C5 -55°; C3-Si4-C7-C8 64°; C8-C10-C11-N12 75°; C11-N12-O13-H38 178°; C10 on C14 equatorial; C7 on C19 equatorial     0.65
4          C1-S2-C3-Si4 -176°; S2-C3-Si4-C5 -57°; C3-Si4-C7-C8 66°; C8-C10-C11-N12 149°; C11-N12-O13-H38 -177°; C10 on C14 equatorial; C7 on C19 equatorial   0.78
5          C1-S2-C3-Si4 94°; S2-C3-Si4-C5 -58°; C3-Si4-C7-C8 -171°; C8-C10-C11-N12 150°; C11-N12-O13-H38 -177°; C10 on C14 equatorial; C7 on C19 equatorial   2.05